Enthalpies of isomers, calculated (gas phase, 298.15 K):

C16H17NO (±3 kJ/mol):

| isomer | relative enthalpy (kJ/mol) |
| --- | --- |
| CC(=O)Nc1cc(C)cc(Cc2ccccc2)c1 | 0.0 |
| CCCC(=O)Nc1cccc(-c2ccccc2)c1 | 2.6 |
| Cc1cccc(NC(=O)CCc2ccccc2)c1 | 3.7 |
| CCc1cccc(NC(=O)Cc2ccccc2)c1 | 6.9 |
| CC(=O)NCc1cccc(Cc2ccccc2)c1 | 11.4 |
| CCC(=O)Nc1cccc(Cc2ccccc2)c1 | 11.5 |
| CC(=O)CCc1cccc(-c2ccc(N)cc2)c1 | 31.9 |
| CC(=O)c1cccc(NCCc2ccccc2)c1 | 62.7 |
| CC(=O)CNc1cccc(Cc2ccccc2)c1 | 70.9 |
| CC(=O)c1ccc(-c2ccccc2)c(N(C)C)c1 | 94.4 |
| COc1ccc(-c2cccnc2C2CCC2)cc1 | 184.6 |
| COc1ccc(-c2ncccc2C2CCC2)cc1 | 190.6 |

C11H12ClN (±1 kJ/mol):

| isomer | relative enthalpy (kJ/mol) |
| --- | --- |
| Clc1ccc([C@H]2N[C@@H]2C2CC2)cc1 | 0.0 |
| Clc1ccc([C@H]2N[C@H]2C2CC2)cc1 | 0.8 |

C5H8O3Si (±1.7 kJ/mol):

| isomer | relative enthalpy (kJ/mol) |
| --- | --- |
| O=C(O)/C=C/C(=O)C[SiH3] | 0.0 |
| C#C[SiH2]OCOC(C)=O | 4.4 |
| CC#CCO[SiH2]C(=O)O | 32.2 |
| O=C[C@H](/C=C/[SiH3])C(=O)O | 44.8 |
| COC(=O)C(=C=O)C[SiH3] | 55.0 |
| O=CCOC(=O)/C=C\[SiH3] | 76.1 |
| CC(=O)C(=O)CC(=O)[SiH3] | 76.2 |
| O=C/C=C/C(=O)OC[SiH3] | 81.8 |
| C#CCO[SiH2]C(=O)OC | 93.9 |
| O=CC(=O)CCC(=O)[SiH3] | 99.4 |
| O=C[C@H](O)/C=C/C(=O)[SiH3] | 143.2 |
| O=CC(=O)/C=C/[C@H](O)[SiH3] | 144.6 |